Computed conformers (gas phase, atoms numbered as in the SMILES, hydrogens last, machine-learned potential, ±0.1 kcal/mol):

**CS[C@@H]1C[C@H](C(=O)O[C@H](/C=N/O)CO)[C@H](NCBr)C1**

| conformer | shape | relative energy (kcal/mol) |
| --- | --- | --- |
| 1 | C1-S2-C3-C4 -64°; C4-C5-C6-O7 147°; C5-C6-O8-C9 172°; C6-O8-C9-C10 -77°; O8-C9-C10-N11 2° | 0.00 |
| 2 | C1-S2-C3-C4 -172°; C4-C5-C6-O7 -24°; C5-C6-O8-C9 168°; C6-O8-C9-C10 -149°; O8-C9-C10-N11 109° | 1.90 |
| 3 | C1-S2-C3-C4 66°; C4-C5-C6-O7 -54°; C5-C6-O8-C9 177°; C6-O8-C9-C10 -150°; O8-C9-C10-N11 119°; hydrogen bond N16-H···O7 2.07 Å | 2.55 |
| 4 | C1-S2-C3-C4 68°; C4-C5-C6-O7 -29°; C5-C6-O8-C9 175°; C6-O8-C9-C10 -156°; O8-C9-C10-N11 130° | 3.04 |
| 5 | C1-S2-C3-C4 66°; C4-C5-C6-O7 0°; C5-C6-O8-C9 180°; C6-O8-C9-C10 68°; O8-C9-C10-N11 106°; hydrogen bond O14-H···O7 1.90 Å | 3.55 |

**CS[C@@H]1C[C@H](C(=O)O[C@H](/C=N\O)CO)[C@H](NCBr)C1**

| conformer | shape | relative energy (kcal/mol) |
| --- | --- | --- |
| 1 | C1-S2-C3-C4 -62°; C4-C5-C6-O7 6°; C5-C6-O8-C9 172°; C6-O8-C9-C10 69°; O8-C9-C10-N11 154°; hydrogen bond O14-H···N16 2.14 Å | 0.00 |
| 2 | C1-S2-C3-C4 -61°; C4-C5-C6-O7 -178°; C5-C6-O8-C9 180°; C6-O8-C9-C10 -152°; O8-C9-C10-N11 71° | 4.33 |
| 3 | C1-S2-C3-C4 -63°; C4-C5-C6-O7 -3°; C5-C6-O8-C9 176°; C6-O8-C9-C10 -148°; O8-C9-C10-N11 161°; hydrogen bond O14-H···O7 2.19 Å | 4.43 |
| 4 | C1-S2-C3-C4 -173°; C4-C5-C6-O7 -27°; C5-C6-O8-C9 178°; C6-O8-C9-C10 57°; O8-C9-C10-N11 72° | 4.95 |
| 5 | C1-S2-C3-C4 -174°; C4-C5-C6-O7 159°; C5-C6-O8-C9 -172°; C6-O8-C9-C10 -168°; O8-C9-C10-N11 107°; hydrogen bond O14-H···N16 2.21 Å | 6.38 |

**NS(=O)(=O)/C(=C/[C@@]12CCCC[C@@H]1CC[C@@H]2O)n1cnnn1**

| conformer | shape | relative energy (kcal/mol) |
| --- | --- | --- |
| 1 | H22-N1-S2-O3 124°; N1-S2-C5-C6 -120°; C5-C6-C7-C8 32°; C14-C15-O16-H39 -171°; S2-C5-N17-C18 64°; C6 on C7 axial; C15 on C7 equatorial; C13 on C12 axial; hydrogen bond O16-H···N21 2.11 Å | 0.00 |
| 2 | H22-N1-S2-O3 139°; N1-S2-C5-C6 121°; C5-C6-C7-C8 36°; C14-C15-O16-H39 -49°; S2-C5-N17-C18 -88°; C6 on C7 axial; C15 on C7 equatorial; C13 on C12 axial | 1.91 |
| 3 | H22-N1-S2-O3 131°; N1-S2-C5-C6 4°; C5-C6-C7-C8 33°; C14-C15-O16-H39 -171°; S2-C5-N17-C18 64°; C6 on C7 axial; C15 on C7 equatorial; C13 on C12 axial; hydrogen bond O16-H···N21 2.08 Å | 3.48 |
| 4 | H22-N1-S2-O3 -7°; N1-S2-C5-C6 -120°; C5-C6-C7-C8 -156°; C14-C15-O16-H39 152°; S2-C5-N17-C18 -76°; C6 on C7 axial; C15 on C7 equatorial; C13 on C12 axial | 3.93 |
| 5 | H22-N1-S2-O3 0°; N1-S2-C5-C6 0°; C5-C6-C7-C8 70°; C14-C15-O16-H39 175°; S2-C5-N17-C18 0°; C6 on C7 axial; C15 on C7 equatorial; C13 on C12 axial; hydrogen bond O16-H···N21 2.03 Å | 8.52 |